Bond strengths, computed (gas phase, 298.15 K, from a machine-learned potential, ±0.02 eV)

COc1cscc1Br:

{"bond": "C-O", "radicals_formed": "methyl radical, [CH3] + [O]c1cscc1Br", "bond_dissociation_enthalpy_ev": 2.671}
{"bond": "C-O", "radicals_formed": "methoxy radical, C[O] + Brc1[c]csc1", "bond_dissociation_enthalpy_ev": 4.495}
{"bond": "C-Br", "radicals_formed": "COc1[c]csc1 + bromine atom, [Br]", "bond_dissociation_enthalpy_ev": 3.647}
{"bond": "C-H", "radicals_formed": "[CH2]Oc1cscc1Br + hydrogen atom, [H]", "bond_dissociation_enthalpy_ev": 4.272}
{"bond": "C-H", "radicals_formed": "COc1[c]scc1Br + hydrogen atom, [H]", "bond_dissociation_enthalpy_ev": 5.137}
{"bond": "C-H", "radicals_formed": "COc1cs[c]c1Br + hydrogen atom, [H]", "bond_dissociation_enthalpy_ev": 5.164}

COc1cscc1C=O:

{"bond": "C-O", "radicals_formed": "methyl radical, [CH3] + [O]c1cscc1C=O", "bond_dissociation_enthalpy_ev": 2.708}
{"bond": "C-O", "radicals_formed": "methoxy radical, C[O] + O=Cc1[c]csc1", "bond_dissociation_enthalpy_ev": 4.481}
{"bond": "C-C", "radicals_formed": "COc1[c]csc1 + formyl radical, [CH]=O", "bond_dissociation_enthalpy_ev": 4.440}
{"bond": "C-H", "radicals_formed": "[CH2]Oc1cscc1C=O + hydrogen atom, [H]", "bond_dissociation_enthalpy_ev": 4.277}
{"bond": "C-H", "radicals_formed": "COc1[c]scc1C=O + hydrogen atom, [H]", "bond_dissociation_enthalpy_ev": 5.144}
{"bond": "C-H", "radicals_formed": "COc1cs[c]c1C=O + hydrogen atom, [H]", "bond_dissociation_enthalpy_ev": 5.177}
{"bond": "C-H", "radicals_formed": "COc1cscc1[C]=O + hydrogen atom, [H]", "bond_dissociation_enthalpy_ev": 3.951}

COc1cscc1Cl:

{"bond": "C-O", "radicals_formed": "methyl radical, [CH3] + [O]c1cscc1Cl", "bond_dissociation_enthalpy_ev": 2.669}
{"bond": "C-O", "radicals_formed": "methoxy radical, C[O] + Clc1[c]csc1", "bond_dissociation_enthalpy_ev": 4.490}
{"bond": "C-Cl", "radicals_formed": "COc1[c]csc1 + chlorine atom, [Cl]", "bond_dissociation_enthalpy_ev": 4.263}
{"bond": "C-H", "radicals_formed": "[CH2]Oc1cscc1Cl + hydrogen atom, [H]", "bond_dissociation_enthalpy_ev": 4.271}
{"bond": "C-H", "radicals_formed": "COc1[c]scc1Cl + hydrogen atom, [H]", "bond_dissociation_enthalpy_ev": 5.141}
{"bond": "C-H", "radicals_formed": "COc1cs[c]c1Cl + hydrogen atom, [H]", "bond_dissociation_enthalpy_ev": 5.175}

COc1cscc1N:

{"bond": "C-O", "radicals_formed": "methyl radical, [CH3] + Nc1cscc1[O]", "bond_dissociation_enthalpy_ev": 2.457}
{"bond": "C-O", "radicals_formed": "methoxy radical, C[O] + Nc1[c]csc1", "bond_dissociation_enthalpy_ev": 4.499}
{"bond": "C-N", "radicals_formed": "COc1[c]csc1 + amino radical, [NH2]", "bond_dissociation_enthalpy_ev": 4.610}
{"bond": "C-H", "radicals_formed": "[CH2]Oc1cscc1N + hydrogen atom, [H]", "bond_dissociation_enthalpy_ev": 4.259}
{"bond": "C-H", "radicals_formed": "COc1[c]scc1N + hydrogen atom, [H]", "bond_dissociation_enthalpy_ev": 5.137}
{"bond": "C-H", "radicals_formed": "COc1cs[c]c1N + hydrogen atom, [H]", "bond_dissociation_enthalpy_ev": 5.135}
{"bond": "N-H", "radicals_formed": "COc1cscc1[NH] + hydrogen atom, [H]", "bond_dissociation_enthalpy_ev": 3.789}

COc1cscc1OC:

{"bond": "C-O", "radicals_formed": "methyl radical, [CH3] + COc1cscc1[O]", "bond_dissociation_enthalpy_ev": 2.585}
{"bond": "C-O", "radicals_formed": "methoxy radical, C[O] + COc1[c]csc1", "bond_dissociation_enthalpy_ev": 4.433}
{"bond": "C-H", "radicals_formed": "[CH2]Oc1cscc1OC + hydrogen atom, [H]", "bond_dissociation_enthalpy_ev": 4.250}
{"bond": "C-H", "radicals_formed": "COc1[c]scc1OC + hydrogen atom, [H]", "bond_dissociation_enthalpy_ev": 5.131}

COc1cscc1S:

{"bond": "C-O", "radicals_formed": "methyl radical, [CH3] + [O]c1cscc1S", "bond_dissociation_enthalpy_ev": 2.526}
{"bond": "C-O", "radicals_formed": "methoxy radical, C[O] + Sc1[c]csc1", "bond_dissociation_enthalpy_ev": 4.526}
{"bond": "C-S", "radicals_formed": "COc1[c]csc1 + sulfanyl radical, [SH]", "bond_dissociation_enthalpy_ev": 3.986}
{"bond": "C-H", "radicals_formed": "[CH2]Oc1cscc1S + hydrogen atom, [H]", "bond_dissociation_enthalpy_ev": 4.272}
{"bond": "C-H", "radicals_formed": "COc1[c]scc1S + hydrogen atom, [H]", "bond_dissociation_enthalpy_ev": 5.138}
{"bond": "C-H", "radicals_formed": "COc1cs[c]c1S + hydrogen atom, [H]", "bond_dissociation_enthalpy_ev": 5.138}
{"bond": "S-H", "radicals_formed": "COc1cscc1[S] + hydrogen atom, [H]", "bond_dissociation_enthalpy_ev": 3.435}